# Calculated isomers (gas phase, 298.15 K, ±0.2 kcal/mol)

## C7H11NO2

isomer,enthalpy above the lowest of these (kcal/mol)
C=CCC/C(=N\O)C(C)=O,0.0
C=CCC/C(=N/O)C(C)=O,4.7

## C10H14F2N4O2S

isomer,enthalpy above the lowest of these (kcal/mol)
COC(=O)[C@H]1Cc2nc([C@H](N)C(F)F)[nH]c2SCN1,0.0
COC(=O)[C@H]1Cc2nc([C@@H](N)C(F)F)[nH]c2SCN1,1.6